Computed enthalpies of homolysis (gas phase, 298.15 K, from a machine-learned potential, ±0.5 kcal/mol)

C=Cc1nc(Cl)cs1

bond	radicals formed	enthalpy of homolysis (kcal/mol)
C-H	C=Cc1nc(Cl)[c]s1 + [H] (hydrogen atom)	119.9
C-C	[CH]=C (vinyl radical) + Clc1cs[c]n1	118.0
C-H	[CH]=Cc1nc(Cl)cs1 + [H] (hydrogen atom)	111.6
C-H	C=[C]c1nc(Cl)cs1 + [H] (hydrogen atom)	104.1
C-Cl	C=Cc1n[c]cs1 + [Cl] (chlorine atom)	97.0

C=Cc1nc(O)cs1

bond	radicals formed	enthalpy of homolysis (kcal/mol)
C-H	C=Cc1nc(O)[c]s1 + [H] (hydrogen atom)	119.9
C-C	[CH]=C (vinyl radical) + Oc1cs[c]n1	118.2
C-O	C=Cc1n[c]cs1 + [OH] (hydroxyl radical)	115.5
C-H	[CH]=Cc1nc(O)cs1 + [H] (hydrogen atom)	111.7
C-H	C=[C]c1nc(O)cs1 + [H] (hydrogen atom)	102.4
O-H	C=Cc1nc([O])cs1 + [H] (hydrogen atom)	83.9

C=Cc1nc(OC)cs1

bond	radicals formed	enthalpy of homolysis (kcal/mol)
C-H	C=Cc1nc(OC)[c]s1 + [H] (hydrogen atom)	119.5
C-C	[CH]=C (vinyl radical) + COc1cs[c]n1	117.8
C-H	[CH]=Cc1nc(OC)cs1 + [H] (hydrogen atom)	111.7
C-O	C=Cc1n[c]cs1 + C[O] (methoxy radical)	105.0
C-H	C=[C]c1nc(OC)cs1 + [H] (hydrogen atom)	101.8
C-H	[CH2]Oc1csc(C=C)n1 + [H] (hydrogen atom)	98.2
C-O	C=Cc1nc([O])cs1 + [CH3] (methyl radical)	60.5

C=Cc1nccs1

bond	radicals formed	enthalpy of homolysis (kcal/mol)
C-H	C=Cc1nc[c]s1 + [H] (hydrogen atom)	118.4
C-C	[CH]=C (vinyl radical) + [c]1nccs1	117.0
C-H	C=Cc1n[c]cs1 + [H] (hydrogen atom)	114.5
C-H	[CH]=Cc1nccs1 + [H] (hydrogen atom)	111.5
C-H	C=[C]c1nccs1 + [H] (hydrogen atom)	104.6

CC(=O)c1csc(C)n1

bond	radicals formed	enthalpy of homolysis (kcal/mol)
C-H	CC(=O)c1[c]sc(C)n1 + [H] (hydrogen atom)	119.9
C-C	CC(=O)c1cs[c]n1 + [CH3] (methyl radical)	105.0
C-C	C[C]=O (acetyl radical) + Cc1n[c]cs1	101.1
C-H	[CH2]C(=O)c1csc(C)n1 + [H] (hydrogen atom)	95.7
C-H	[CH2]c1nc(C(C)=O)cs1 + [H] (hydrogen atom)	89.5
C-C	[CH3] (methyl radical) + Cc1nc([C]=O)cs1	87.9

CC(=O)c1csc(F)n1

bond	radicals formed	enthalpy of homolysis (kcal/mol)
C-F	CC(=O)c1cs[c]n1 + [F] (fluorine atom)	123.1
C-H	CC(=O)c1[c]sc(F)n1 + [H] (hydrogen atom)	120.4
C-C	C[C]=O (acetyl radical) + Fc1n[c]cs1	101.3
C-H	[CH2]C(=O)c1csc(F)n1 + [H] (hydrogen atom)	95.6
C-C	[CH3] (methyl radical) + O=[C]c1csc(F)n1	88.6

CC(=O)c1csc(N)n1

bond	radicals formed	enthalpy of homolysis (kcal/mol)
C-H	CC(=O)c1[c]sc(N)n1 + [H] (hydrogen atom)	120.2
C-N	CC(=O)c1cs[c]n1 + [NH2] (amino radical)	106.2
C-C	C[C]=O (acetyl radical) + Nc1n[c]cs1	101.0
C-H	[CH2]C(=O)c1csc(N)n1 + [H] (hydrogen atom)	95.7
N-H	CC(=O)c1csc([NH])n1 + [H] (hydrogen atom)	88.7
C-C	[CH3] (methyl radical) + Nc1nc([C]=O)cs1	87.7

CC(=O)c1csc(O)n1

bond	radicals formed	enthalpy of homolysis (kcal/mol)
C-H	CC(=O)c1[c]sc(O)n1 + [H] (hydrogen atom)	120.3
C-O	CC(=O)c1cs[c]n1 + [OH] (hydroxyl radical)	113.4
C-C	C[C]=O (acetyl radical) + Oc1n[c]cs1	101.2
C-H	[CH2]C(=O)c1csc(O)n1 + [H] (hydrogen atom)	95.7
C-C	[CH3] (methyl radical) + O=[C]c1csc(O)n1	87.9
O-H	CC(=O)c1csc([O])n1 + [H] (hydrogen atom)	80.9